Geometry (computed, gas phase, Å, at the energy minimum):

C[C@H]1CN[C@H]([P@@](C)CC(=O)NCCO)O[C@H]1Sc1cccnc1, C15H24N3O3PS

Rotational constants (GHz): 0.262, 0.229, 0.143

47
C15H24N3O3PS
H -1.970 2.897 4.274
H -3.130 -0.743 0.563
H -1.173 -1.095 1.594
H 3.138 -2.314 1.067
N -1.594 1.110 -1.548
H -1.006 1.153 -0.731
C -1.748 2.016 3.690
C -0.461 1.493 3.640
C -1.005 0.936 -2.758
O 0.789 0.323 0.121
H 4.457 1.034 1.711
H -0.295 -1.166 -0.749
H 0.354 1.954 4.180
H 3.534 -1.972 -0.612
C 0.762 -0.899 -0.691
H -3.327 1.451 -0.484
N 1.484 -1.991 -0.136
O -2.876 -1.207 -0.248
H -3.514 1.422 -2.244
O -1.648 0.700 -3.772
C -2.753 1.393 2.962
H 0.997 -2.344 0.676
C 2.877 -1.690 0.212
N -2.550 0.298 2.221
C -1.317 -0.207 2.196
H 0.640 -1.618 -4.392
C 0.499 1.046 -2.775
H 1.942 1.469 1.278
C 1.815 0.407 1.068
C 4.286 -0.021 1.498
H 0.855 1.799 -2.072
C -0.235 0.355 2.874
S 1.362 -0.371 2.701
H -0.589 -1.712 -3.123
H 5.192 -0.424 1.046
C -3.024 0.940 -1.398
H -4.545 -0.564 -1.305
H -3.762 1.783 2.971
H 3.314 0.323 -0.375
H 0.858 -2.747 -3.045
P 1.434 -0.507 -2.394
C 0.481 -1.764 -3.325
H 0.792 1.343 -3.780
C 3.108 -0.212 0.557
C -3.452 -0.517 -1.342
H 4.126 -0.536 2.445
H -3.121 -1.025 -2.245

C[C@H]1CN[C@@H]([P@](C)CC(=O)NCCO)O[C@H]1Sc1cccnc1, C15H24N3O3PS

Rotational constants (GHz): 0.276, 0.177, 0.117

47
C15H24N3O3PS
C 2.332 -0.378 -1.013
C 0.890 1.818 0.524
C -3.368 1.916 0.449
C 3.192 -1.304 -1.882
C 4.121 -2.190 -1.060
H 3.567 -2.736 -0.297
H -5.398 2.265 2.897
C 0.509 -1.829 -1.116
H -2.333 -1.938 -1.735
H 1.579 -3.518 -1.346
H 2.770 -2.902 -3.285
P -0.732 -2.660 -0.014
C 0.527 3.346 2.190
O -4.541 2.167 2.481
N 0.049 2.633 1.169
H -3.448 1.878 -0.635
N -2.879 0.632 0.910
C 2.220 -2.144 -2.728
C 2.234 1.668 0.878
H -0.179 3.994 2.693
H -2.654 2.700 0.709
H 3.747 2.328 2.259
H -1.781 -3.615 -1.955
H 4.621 -2.909 -1.709
C -1.293 -1.194 0.962
H -1.957 -1.552 1.751
H 1.782 0.313 -1.665
H -2.973 -3.245 -0.708
H 3.784 -0.679 -2.555
C 2.715 2.422 1.949
C -1.926 -0.035 0.218
H 4.887 -1.606 -0.552
S 3.379 0.589 0.088
H 0.021 -1.099 -1.766
C -4.713 2.196 1.066
H 2.191 3.876 3.442
C 1.850 3.279 2.610
O 1.409 -1.120 -0.242
H -5.433 1.436 0.754
H 1.718 -1.499 -3.454
O -1.599 0.289 -0.916
H -5.067 3.176 0.738
N 1.180 -2.795 -1.934
C -2.091 -2.868 -1.225
H -2.971 0.451 1.895
H -0.392 -0.812 1.450
H 0.455 1.256 -0.289